# Conformers (calculated, isolated molecules, atoms numbered as in the SMILES, hydrogens last, machine-learned potential, ±0.1 kcal/mol)

## C#CC(C)(C)CBr

conformer: shape; energy above the lowest (kcal/mol)
- 1: C2-C3-C6-Br7 180°; 0.00
- 2: C2-C3-C6-Br7 62°; 0.76

## C#COc1ccc(CO)cc1

conformer: shape | energy above the lowest (kcal/mol)
- 1: C2-O3-C4-C5 0°; C6-C7-C8-O9 -128°; C7-C8-O9-H17 54° | 0.00
- 2: C2-O3-C4-C5 179°; C6-C7-C8-O9 -134°; C7-C8-O9-H17 57° | 0.10
- 3: C2-O3-C4-C5 -180°; C6-C7-C8-O9 -165°; C7-C8-O9-H17 -175° | 0.94
- 4: C2-O3-C4-C5 180°; C6-C7-C8-O9 20°; C7-C8-O9-H17 -174° | 0.95
- 5: C2-O3-C4-C5 1°; C6-C7-C8-O9 -145°; C7-C8-O9-H17 -174° | 0.98

## c1ccc(S[C@@]23CCCCC[C@@H]2NCCc2nccnc23)cc1

- 1: C3-C4-S5-C6 87°; C4-S5-C6-C7 66° | 0.00
- 2: C3-C4-S5-C6 -99°; C4-S5-C6-C7 62° | 1.94
- 3: C3-C4-S5-C6 -62°; C4-S5-C6-C7 94° | 1.97
- 4: C3-C4-S5-C6 95°; C4-S5-C6-C7 -51° | 2.14
- 5: C3-C4-S5-C6 80°; C4-S5-C6-C7 61° | 3.79

## c1ccc(S[C@@]23CCCCC[C@H]2NCCc2nccnc23)cc1

- 1: C3-C4-S5-C6 -92°; C4-S5-C6-C7 58° | 0.00
- 2: C3-C4-S5-C6 -91°; C4-S5-C6-C7 -61° | 1.14
- 3: C3-C4-S5-C6 -76°; C4-S5-C6-C7 163° | 1.56
- 4: C3-C4-S5-C6 -119°; C4-S5-C6-C7 26° | 2.97